Electron affinities of radicals, computed (isolated molecules, 298.15 K, ±0.02 eV):

radical	anion	electron affinity (eV)
[CH2]C(=O)NC1CCCC(S(C)(=O)=O)O1	[CH2-]C(=O)NC1CCCC(S(C)(=O)=O)O1	2.023
CC(=O)[N]C1CCCC(S(C)(=O)=O)O1	CC(=O)[N-]C1CCCC(S(C)(=O)=O)O1	3.265
CC(=O)NC1CCC[C](S(C)(=O)=O)O1	CC(=O)NC1CCC[C-](S(C)(=O)=O)O1	1.964
[CH2]S(=O)(=O)C1CCCC(NC(C)=O)O1	[CH2-]S(=O)(=O)C1CCCC(NC(C)=O)O1	2.686
C=C[C]1CC(S(C)(=O)=O)CCC1=O	C=C[C-]1CC(S(C)(=O)=O)CCC1=O	2.247
C=CC1C[C](S(C)(=O)=O)CCC1=O	C=CC1C[C-](S(C)(=O)=O)CCC1=O	2.286
[CH2]S(=O)(=O)C1CCC(=O)C(C=C)C1	C=CC1CC(S([CH2-])(=O)=O)CCC1=O	2.619
C=CC1CC(S(C)(=O)=O)C[CH]C1=O	C=CC1CC(S(C)(=O)=O)C[CH-]C1=O	2.175
[O]c1c[nH]c2cc(Br)ccc12	[O-]c1c[nH]c2cc(Br)ccc12	1.821